**Conformers (calculated, gas phase, atoms numbered as in the SMILES, hydrogens last, machine-learned potential, ±0.4 kJ/mol)**

**OC[C@@]1(NC/C=N/O)CC[C@@H](OC(F)(F)F)[C@H]1NCn1cnnn1**

conformer	shape	relative energy (kJ/mol)
1	H25-O1-C2-C3 93°; O1-C2-C3-N4 -87°; C2-C3-N4-C5 58°; C3-N4-C5-C6 -96°; N4-C5-C6-N7 118°; hydrogen bond O1-H···N7 1.98 Å	0.00
2	H25-O1-C2-C3 66°; O1-C2-C3-N4 49°; C2-C3-N4-C5 86°; C3-N4-C5-C6 -62°; N4-C5-C6-N7 120°; hydrogen bond O1-H···N18 2.13 Å	1.65
3	H25-O1-C2-C3 176°; O1-C2-C3-N4 46°; C2-C3-N4-C5 49°; C3-N4-C5-C6 -165°; N4-C5-C6-N7 13°; hydrogen bond N18-H···O1 2.09 Å	4.99
4	H25-O1-C2-C3 -67°; O1-C2-C3-N4 61°; C2-C3-N4-C5 68°; C3-N4-C5-C6 -102°; N4-C5-C6-N7 3°; hydrogen bond O1-H···N7 1.98 Å; hydrogen bond N18-H···O1 2.07 Å	6.08
5	H25-O1-C2-C3 92°; O1-C2-C3-N4 -79°; C2-C3-N4-C5 46°; C3-N4-C5-C6 -86°; N4-C5-C6-N7 114°; hydrogen bond O1-H···N7 1.95 Å	8.22

**OC[C@@]1(NC/C=N/O)CC[C@H](OC(F)(F)F)[C@@H]1NCn1cnnn1**

conformer	shape	relative energy (kJ/mol)
1	H25-O1-C2-C3 -75°; O1-C2-C3-N4 63°; C2-C3-N4-C5 62°; C3-N4-C5-C6 -94°; N4-C5-C6-N7 1°; hydrogen bond O1-H···N7 1.97 Å	0.00
2	H25-O1-C2-C3 -100°; O1-C2-C3-N4 171°; C2-C3-N4-C5 57°; C3-N4-C5-C6 174°; N4-C5-C6-N7 -115°; hydrogen bond O1-H···N24 2.13 Å	2.75
3	H25-O1-C2-C3 -74°; O1-C2-C3-N4 -55°; C2-C3-N4-C5 165°; C3-N4-C5-C6 177°; N4-C5-C6-N7 7°; hydrogen bond N4-H···O1 2.25 Å; hydrogen bond N18-H···N4 2.08 Å	11.35
4	H25-O1-C2-C3 99°; O1-C2-C3-N4 -81°; C2-C3-N4-C5 50°; C3-N4-C5-C6 -95°; N4-C5-C6-N7 119°; hydrogen bond O1-H···N7 1.97 Å; hydrogen bond N18-H···N4 2.05 Å	19.85
5	H25-O1-C2-C3 -175°; O1-C2-C3-N4 -166°; C2-C3-N4-C5 -42°; C3-N4-C5-C6 -75°; N4-C5-C6-N7 112°; hydrogen bond N18-H···N4 2.09 Å	24.66